Reaction energies (calculated, isolated molecules, 298.15 K, machine-learned potential, ±0.7 kcal/mol)

reaction	type	heat of reaction (kcal/mol)
NCc1cnc(C(F)(F)F)cn1 + ClCl (chlorine) -> NCc1ncc(C(F)(F)F)nc1Cl + Cl (hydrogen chloride)	chlorination of the aromatic ring	-29.6
NCc1cnc(C(F)(F)F)cn1 + O[N+](=O)[O-] (nitric acid) -> NCc1cnc(C(F)(F)F)c([N+](=O)[O-])n1 + O (water)	nitration of the aromatic ring with nitric acid	-20.4
NCc1cnc(C(N)=O)cn1 + ClCl (chlorine) -> NC(=O)c1cnc(C(N)Cl)cn1 + Cl (hydrogen chloride)	chlorination of a saturated carbon	-33.9
NCc1cnc(C(N)=O)cn1 + O[N+](=O)[O-] (nitric acid) -> NCc1ncc(C(N)=O)nc1[N+](=O)[O-] + O (water)	nitration of the aromatic ring with nitric acid	-25.1
NCc1cnc(C2CC2)cn1 + O[N+](=O)[O-] (nitric acid) -> NCc1cnc(C2CC2)c([N+](=O)[O-])n1 + O (water)	nitration of the aromatic ring with nitric acid	-25.5
NCc1cnc(C2CC2)cn1 + C (methane) -> CN (methylamine) + Cc1cnc(C2CC2)cn1	exchange of groups with methane	4.2
NCc1cnc(CN)cn1 + O[N+](=O)[O-] (nitric acid) -> NCc1cnc(CN)c([N+](=O)[O-])n1 + O (water)	nitration of the aromatic ring with nitric acid	-26.7
NCc1cnc(CN)cn1 + ClCl (chlorine) -> NCc1cnc(C(N)Cl)cn1 + Cl (hydrogen chloride)	chlorination of a saturated carbon	-34.6
NCc1cnc(CO)cn1 + O[N+](=O)[O-] (nitric acid) -> NCc1ncc(CO)nc1[N+](=O)[O-] + O (water)	nitration of the aromatic ring with nitric acid	-25.1
NCc1cnc(N)cn1 + ClCl (chlorine) -> NCc1ncc(N)nc1Cl + Cl (hydrogen chloride)	chlorination of the aromatic ring	-31.2
NCc1cnc(N)cn1 + O[N+](=O)[O-] (nitric acid) -> NCc1cnc(N)c([N+](=O)[O-])n1 + O (water)	nitration of the aromatic ring with nitric acid	-31.0
NCc1cnc(S)cn1 + ClCl (chlorine) -> NCc1cnc(S)c(Cl)n1 + Cl (hydrogen chloride)	chlorination of the aromatic ring	-29.6
NCc1cnccn1 + ClCl (chlorine) -> NC(Cl)c1cnccn1 + Cl (hydrogen chloride)	chlorination of a saturated carbon	-34.7